**Calculated enthalpies of isomers (isolated molecules, 298.15 K, machine-learned potential, ±0.008 eV)**

C6H11NOS:

isomer: ΔH relative to the lowest isomer listed (eV)
C=C(C)[C@@H]1C[N@]1[S@@](C)=O: 0.233
C=C(C)[C@@H]1C[N@]1[S@](C)=O: 0.169
C=C(C)[C@@H]1C[N@@]1[S@@](C)=O: 0.006
C=C(C)[C@@H]1C[N@@]1[S@](C)=O: 0.000

C4H4BrF3:

FC(F)(F)C/C=C/Br: 0.028
FC(F)(F)C/C=C\Br: 0.000

C12H10ClNO:

N#CCCC(=O)/C=C\c1ccc(Cl)cc1: 0.155
N#CCCC(=O)/C=C/c1ccc(Cl)cc1: 0.000